Computed electron affinities of radicals (isolated molecules, 298.15 K, machine-learned potential, ±0.019 eV)

radical: anion; electron affinity (eV)
- NC(=O)[C]1CCO1: NC(=O)[C-]1CCO1; 0.902
- C#CN[CH]C(=O)O: C#CN[CH-]C(=O)O; 1.484
- C#CCCC[CH]C(C)=O: C#CCCC[CH-]C(C)=O; 1.861
- C#CCCCCC([CH2])=O: C#CCCCCC([CH2-])=O; 1.991
- [C]#CNCC(=O)O: [C-]#CNCC(=O)O; 2.509
- C#C[N]CC(=O)O: C#C[N-]CC(=O)O; 2.595
- [NH]C(=O)C1CCO1: [NH-]C(=O)C1CCO1; 2.980
- [C]#CCCCCC(C)=O: [C-]#CCCCCC(C)=O; 3.193